## Calculated vibrations (isolated molecules, harmonic)

### CC(=O)NCc1snc2cc([C@@H](C=O)CO)ccc12, C13H14N2O3S

Harmonic vibrations (cm^-1): 16, 35, 41, 48, 64, 74, 77, 124, 140, 152, 174, 209, 215, 236, 281, 307, 336, 363, 385, 398, 427, 434, 475, 502, 514, 546, 605, 623, 632, 645, 652, 683, 721, 776, 798, 813, 819, 857, 874, 897, 916, 946, 968, 974, 1004, 1052, 1060, 1066, 1090, 1101, 1126, 1144, 1175, 1200, 1223, 1250, 1267, 1285, 1312, 1322, 1347, 1384, 1392, 1406, 1409, 1416, 1431, 1435, 1472, 1480, 1480, 1494, 1506, 1535, 1545, 1568, 1666, 1739, 1762, 2949, 3028, 3043, 3059, 3079, 3110, 3131, 3143, 3152, 3171, 3190, 3194, 3658, 3815
Zero-point energy: 673.7 kJ/mol
Entropy at 298.15 K (vibrations below 60 cm^-1 counted as 60): 589.5 J/(mol K)
Rotational constants (GHz): 0.919, 0.138, 0.132

### CC(=O)CCSCB(O)O, C5H11BO3S

Harmonic vibrations (cm^-1): 47, 62, 86, 97, 117, 148, 165, 207, 263, 283, 363, 431, 448, 467, 503, 597, 606, 687, 722, 758, 772, 819, 841, 866, 929, 984, 1035, 1036, 1066, 1076, 1137, 1174, 1187, 1212, 1240, 1320, 1377, 1386, 1409, 1418, 1446, 1454, 1474, 1487, 1490, 1771, 3027, 3042, 3045, 3059, 3070, 3089, 3114, 3117, 3167, 3687, 3852
Zero-point energy: 441.0 kJ/mol
Entropy at 298.15 K (vibrations below 60 cm^-1 counted as 60): 455.9 J/(mol K)
Rotational constants (GHz): 1.986, 0.638, 0.530

### CO[N@@]1C[C@@H]1N, C3H8N2O

Harmonic vibrations (cm^-1): 77, 195, 211, 260, 346, 410, 449, 507, 766, 816, 866, 893, 962, 1066, 1096, 1119, 1133, 1153, 1186, 1232, 1271, 1298, 1439, 1463, 1487, 1501, 1519, 1670, 3012, 3085, 3140, 3144, 3183, 3241, 3516, 3607
Zero-point energy: 312.9 kJ/mol
Entropy at 298.15 K (vibrations below 60 cm^-1 counted as 60): 337.5 J/(mol K)
Rotational constants (GHz): 7.391, 2.490, 2.048

### CO[N@@]1C[C@H]1N, C3H8N2O

Harmonic vibrations (cm^-1): 87, 194, 237, 286, 313, 409, 506, 605, 687, 770, 866, 895, 974, 1062, 1094, 1115, 1135, 1157, 1185, 1235, 1276, 1300, 1450, 1463, 1485, 1510, 1520, 1674, 3019, 3092, 3135, 3143, 3187, 3233, 3512, 3601
Zero-point energy: 313.5 kJ/mol
Entropy at 298.15 K (vibrations below 60 cm^-1 counted as 60): 333.9 J/(mol K)
Rotational constants (GHz): 6.015, 3.071, 2.396

### NC(=O)/C=C/C(=O)OC[N+](=O)[O-], C5H6N2O5

Harmonic vibrations (cm^-1): 32, 39, 51, 98, 108, 138, 160, 187, 255, 294, 334, 355, 478, 551, 568, 575, 612, 662, 708, 753, 782, 893, 905, 920, 956, 1002, 1096, 1111, 1134, 1188, 1265, 1307, 1324, 1384, 1394, 1413, 1475, 1631, 1642, 1710, 1768, 1808, 3124, 3180, 3206, 3218, 3612, 3752
Zero-point energy: 329.9 kJ/mol
Entropy at 298.15 K (vibrations below 60 cm^-1 counted as 60): 463.3 J/(mol K)
Rotational constants (GHz): 3.035, 0.343, 0.337

### NC(=O)/C=C\C(=O)OC[N+](=O)[O-], C5H6N2O5

Harmonic vibrations (cm^-1): 16, 37, 48, 69, 102, 185, 253, 282, 318, 350, 370, 442, 516, 548, 572, 577, 647, 683, 732, 742, 800, 838, 864, 920, 959, 1030, 1111, 1132, 1145, 1204, 1258, 1306, 1382, 1397, 1410, 1449, 1478, 1636, 1644, 1682, 1744, 1793, 3128, 3187, 3205, 3209, 3538, 3704
Zero-point energy: 332.8 kJ/mol
Entropy at 298.15 K (vibrations below 60 cm^-1 counted as 60): 451.4 J/(mol K)
Rotational constants (GHz): 2.779, 0.403, 0.383